Calculated conformers (gas phase, atoms numbered as in the SMILES, hydrogens last, ±0.1 kcal/mol)

COC(CCN)(OC)OC(F)(F)F:

conformer	shape	energy above the lowest (kcal/mol)
1	C1-O2-C3-C4 -176°; O2-C3-C4-C5 66°; C3-C4-C5-N6 -76°; C4-C5-N6-H21 -63°; O2-C3-O7-C8 -178°; hydrogen bond N6-H···O2 2.30 Å	0.00
2	C1-O2-C3-C4 58°; O2-C3-C4-C5 53°; C3-C4-C5-N6 -178°; C4-C5-N6-H21 -65°; O2-C3-O7-C8 40°	0.20
3	C1-O2-C3-C4 179°; O2-C3-C4-C5 -61°; C3-C4-C5-N6 80°; C4-C5-N6-H21 179°; O2-C3-O7-C8 -66°; hydrogen bond N6-H···O2 2.25 Å	0.28
4	C1-O2-C3-C4 -60°; O2-C3-C4-C5 -52°; C3-C4-C5-N6 174°; C4-C5-N6-H21 65°; O2-C3-O7-C8 56°	0.95
5	C1-O2-C3-C4 179°; O2-C3-C4-C5 -52°; C3-C4-C5-N6 -175°; C4-C5-N6-H21 70°; O2-C3-O7-C8 -63°	1.44

COC(CCN)(OC)c1ccc(Cl)cc1:

conformer	shape	energy above the lowest (kcal/mol)
1	C1-O2-C3-C4 57°; O2-C3-C4-C5 57°; C3-C4-C5-N6 -175°; C4-C5-N6-H23 -63°; O2-C3-O7-C8 -57°	0.00
2	C1-O2-C3-C4 179°; O2-C3-C4-C5 -177°; C3-C4-C5-N6 180°; C4-C5-N6-H23 59°; O2-C3-O7-C8 60°	0.31
3	C1-O2-C3-C4 180°; O2-C3-C4-C5 175°; C3-C4-C5-N6 69°; C4-C5-N6-H23 64°; O2-C3-O7-C8 56°	0.83
4	C1-O2-C3-C4 171°; O2-C3-C4-C5 62°; C3-C4-C5-N6 -78°; C4-C5-N6-H23 57°; O2-C3-O7-C8 63°; hydrogen bond N6-H···O2 2.18 Å	1.20
5	C1-O2-C3-C4 57°; O2-C3-C4-C5 53°; C3-C4-C5-N6 77°; C4-C5-N6-H23 63°; O2-C3-O7-C8 -59°	2.27

COC(CCN)(OC)c1ccco1:

conformer	shape	energy above the lowest (kcal/mol)
1	C1-O2-C3-C4 179°; O2-C3-C4-C5 76°; C3-C4-C5-N6 -63°; C4-C5-N6-H21 -58°; O2-C3-O7-C8 63°	0.00
2	C1-O2-C3-C4 56°; O2-C3-C4-C5 167°; C3-C4-C5-N6 72°; C4-C5-N6-H21 -57°; O2-C3-O7-C8 -57°; hydrogen bond N6-H···O7 2.25 Å	0.04
3	C1-O2-C3-C4 179°; O2-C3-C4-C5 65°; C3-C4-C5-N6 -174°; C4-C5-N6-H21 175°; O2-C3-O7-C8 62°	0.60
4	C1-O2-C3-C4 57°; O2-C3-C4-C5 70°; C3-C4-C5-N6 -62°; C4-C5-N6-H21 -62°; O2-C3-O7-C8 -50°	1.30
5	C1-O2-C3-C4 169°; O2-C3-C4-C5 63°; C3-C4-C5-N6 -177°; C4-C5-N6-H21 67°; O2-C3-O7-C8 66°	1.76

COC(CCO)(CC1CCC1)OC:

conformer	shape	energy above the lowest (kcal/mol)
1	C1-O2-C3-C4 72°; O2-C3-C4-C5 53°; C3-C4-C5-O6 75°; C4-C5-O6-H21 -47°; O2-C3-C7-C8 -172°; hydrogen bond O6-H···O12 1.99 Å	0.00
2	C1-O2-C3-C4 56°; O2-C3-C4-C5 -93°; C3-C4-C5-O6 -179°; C4-C5-O6-H21 -63°; O2-C3-C7-C8 -69°	1.21
3	C1-O2-C3-C4 177°; O2-C3-C4-C5 27°; C3-C4-C5-O6 -73°; C4-C5-O6-H21 60°; O2-C3-C7-C8 53°; hydrogen bond O6-H···O2 2.00 Å	1.76
4	C1-O2-C3-C4 145°; O2-C3-C4-C5 -57°; C3-C4-C5-O6 77°; C4-C5-O6-H21 -45°; O2-C3-C7-C8 62°; hydrogen bond O6-H···O2 1.99 Å	2.20
5	C1-O2-C3-C4 -177°; O2-C3-C4-C5 -158°; C3-C4-C5-O6 -177°; C4-C5-O6-H21 -59°; O2-C3-C7-C8 -174°	2.26

COC(CCO)(C[C@H]1CO1)OC:

conformer	shape	energy above the lowest (kcal/mol)
1	C1-O2-C3-C4 -180°; O2-C3-C4-C5 -180°; C3-C4-C5-O6 63°; C4-C5-O6-H20 -53°; O2-C3-C7-C8 -58°; hydrogen bond O6-H···O11 2.08 Å	0.00
2	C1-O2-C3-C4 -56°; O2-C3-C4-C5 94°; C3-C4-C5-O6 75°; C4-C5-O6-H20 -59°; O2-C3-C7-C8 -173°; hydrogen bond O6-H···O11 2.02 Å	2.19
3	C1-O2-C3-C4 -179°; O2-C3-C4-C5 -40°; C3-C4-C5-O6 75°; C4-C5-O6-H20 -55°; O2-C3-C7-C8 55°; hydrogen bond O6-H···O2 1.99 Å	2.44
4	C1-O2-C3-C4 180°; O2-C3-C4-C5 -63°; C3-C4-C5-O6 -78°; C4-C5-O6-H20 178°; O2-C3-C7-C8 173°	2.81
5	C1-O2-C3-C4 -180°; O2-C3-C4-C5 61°; C3-C4-C5-O6 177°; C4-C5-O6-H20 68°; O2-C3-C7-C8 -175°	3.25

COC(CCO)(CCC(C)=O)OC:

conformer	shape	energy above the lowest (kcal/mol)
1	C1-O2-C3-C4 -49°; O2-C3-C4-C5 -175°; C3-C4-C5-O6 -69°; C4-C5-O6-H21 37°; O2-C3-C7-C8 73°; hydrogen bond O6-H···O12 1.95 Å	0.00
2	C1-O2-C3-C4 -55°; O2-C3-C4-C5 -172°; C3-C4-C5-O6 -65°; C4-C5-O6-H21 32°; O2-C3-C7-C8 58°; hydrogen bond O6-H···O12 1.95 Å	0.86
3	C1-O2-C3-C4 -55°; O2-C3-C4-C5 -173°; C3-C4-C5-O6 -67°; C4-C5-O6-H21 34°; O2-C3-C7-C8 67°; hydrogen bond O6-H···O12 1.94 Å	1.49
4	C1-O2-C3-C4 -57°; O2-C3-C4-C5 -58°; C3-C4-C5-O6 180°; C4-C5-O6-H21 -62°; O2-C3-C7-C8 -178°	2.24
5	C1-O2-C3-C4 177°; O2-C3-C4-C5 -58°; C3-C4-C5-O6 75°; C4-C5-O6-H21 -50°; O2-C3-C7-C8 -52°; hydrogen bond O6-H···O2 2.00 Å	2.67